## Proton affinities of CC(=O)Oc1ccncc1C(=O)O (computed, gas phase, 298.15 K, from a machine-learned potential, ±2 kJ/mol)

ion formed,atom,proton affinity (kJ/mol)
CC(=O)Oc1cc[nH+]cc1C(=O)O,N,924
CC(=O)Oc1ccncc1C(O)=[OH+],O,838
CC(=[OH+])Oc1ccncc1C(=O)O,O,822